Conformers, calculated (isolated molecules, atoms numbered as in the SMILES, hydrogens last, ±0.1 kcal/mol)

CCO[C@H]1CC[C@H]2O[C@](O)(CC)N(C)[C@@](C)(C(N)=O)[C@H]21:

| conformer | shape | relative energy (kcal/mol) |
| --- | --- | --- |
| 1 | C1-C2-O3-C4 -174°; C2-O3-C4-C5 93°; O8-C9-O10-H32 37°; O8-C9-C11-C12 -63°; N13-C15-C17-N18 -2°; hydrogen bond O10-H···O3 1.84 Å; hydrogen bond N18-H···O10 2.07 Å | 0.00 |
| 2 | C1-C2-O3-C4 178°; C2-O3-C4-C5 97°; O8-C9-O10-H32 33°; O8-C9-C11-C12 177°; N13-C15-C17-N18 -26°; hydrogen bond O10-H···O3 1.69 Å | 2.41 |
| 3 | C1-C2-O3-C4 178°; C2-O3-C4-C5 74°; O8-C9-O10-H32 65°; O8-C9-C11-C12 178°; N13-C15-C17-N18 -172°; hydrogen bond O10-H···O19 1.79 Å; hydrogen bond N18-H···O3 1.86 Å | 3.00 |
| 4 | C1-C2-O3-C4 179°; C2-O3-C4-C5 86°; O8-C9-O10-H32 67°; O8-C9-C11-C12 62°; N13-C15-C17-N18 -154°; hydrogen bond O10-H···O19 1.78 Å | 4.52 |
| 5 | C1-C2-O3-C4 -70°; C2-O3-C4-C5 100°; O8-C9-O10-H32 56°; O8-C9-C11-C12 45°; N13-C15-C17-N18 -2° | 4.82 |

CCO[C@H]1CC[C@H]2O[C@](O)(CC)N(C)[C@@](C)(C(N)=O)[C@@H]21:

| conformer | shape | relative energy (kcal/mol) |
| --- | --- | --- |
| 1 | C1-C2-O3-C4 175°; C2-O3-C4-C5 69°; O8-C9-O10-H32 139°; O8-C9-C11-C12 -59°; N13-C15-C17-N18 -174°; hydrogen bond O10-H···O19 1.85 Å; hydrogen bond N18-H···O3 1.94 Å | 0.00 |
| 2 | C1-C2-O3-C4 175°; C2-O3-C4-C5 133°; O8-C9-O10-H32 -44°; O8-C9-C11-C12 -64°; N13-C15-C17-N18 50°; hydrogen bond N18-H···O10 1.89 Å | 1.07 |
| 3 | C1-C2-O3-C4 77°; C2-O3-C4-C5 69°; O8-C9-O10-H32 139°; O8-C9-C11-C12 -60°; N13-C15-C17-N18 -174°; hydrogen bond O10-H···O19 1.86 Å; hydrogen bond N18-H···O3 1.93 Å | 1.29 |
| 4 | C1-C2-O3-C4 -70°; C2-O3-C4-C5 108°; O8-C9-O10-H32 -45°; O8-C9-C11-C12 -64°; N13-C15-C17-N18 42°; hydrogen bond N18-H···O10 1.92 Å | 1.54 |
| 5 | C1-C2-O3-C4 -73°; C2-O3-C4-C5 91°; O8-C9-O10-H32 153°; O8-C9-C11-C12 53°; N13-C15-C17-N18 176°; hydrogen bond O10-H···O19 1.93 Å; hydrogen bond N18-H···O3 1.91 Å | 2.31 |

CCO[C@H]1CC[C@H]2O[C@@](O)(CC)N(C)[C@](C)(C(N)=O)[C@H]21:

| conformer | shape | relative energy (kcal/mol) |
| --- | --- | --- |
| 1 | C1-C2-O3-C4 -178°; C2-O3-C4-C5 84°; O8-C9-O10-H32 -85°; O8-C9-C11-C12 67°; N13-C15-C17-N18 136°; hydrogen bond O10-H···O19 1.78 Å | 0.00 |
| 2 | C1-C2-O3-C4 174°; C2-O3-C4-C5 162°; O8-C9-O10-H32 55°; O8-C9-C11-C12 62°; N13-C15-C17-N18 -57°; hydrogen bond N18-H···O10 1.97 Å | 3.50 |
| 3 | C1-C2-O3-C4 174°; C2-O3-C4-C5 162°; O8-C9-O10-H32 55°; O8-C9-C11-C12 -52°; N13-C15-C17-N18 -56°; hydrogen bond N18-H···O10 1.96 Å | 4.53 |
| 4 | C1-C2-O3-C4 -81°; C2-O3-C4-C5 134°; O8-C9-O10-H32 58°; O8-C9-C11-C12 -178°; N13-C15-C17-N18 57° | 5.31 |
| 5 | C1-C2-O3-C4 80°; C2-O3-C4-C5 73°; O8-C9-O10-H32 -128°; O8-C9-C11-C12 58°; N13-C15-C17-N18 146°; hydrogen bond O10-H···O19 1.84 Å; hydrogen bond N18-H···O3 2.20 Å | 5.35 |

CP(C)[C@H]1CC[C@@H]1c1ccncc1:

| conformer | shape | relative energy (kcal/mol) |
| --- | --- | --- |
| 1 | C1-P2-C4-C5 177°; C6-C7-C8-C9 -51° | 0.00 |
| 2 | C1-P2-C4-C5 -69°; C6-C7-C8-C9 -55° | 0.60 |
| 3 | C1-P2-C4-C5 54°; C6-C7-C8-C9 -142° | 0.82 |
| 4 | C1-P2-C4-C5 -46°; C6-C7-C8-C9 131° | 1.24 |
| 5 | C1-P2-C4-C5 -179°; C6-C7-C8-C9 -31° | 1.41 |

CC/C=C/Cc1ccc(C(F)(F)F)cc1:

| conformer | shape | relative energy (kcal/mol) |
| --- | --- | --- |
| 1 | C1-C2-C3-C4 -117°; C3-C4-C5-C6 -118°; C4-C5-C6-C7 60°; C8-C9-C10-F11 152° | 0.00 |
| 2 | C1-C2-C3-C4 -119°; C3-C4-C5-C6 0°; C4-C5-C6-C7 -89°; C8-C9-C10-F11 -151° | 0.06 |
| 3 | C1-C2-C3-C4 117°; C3-C4-C5-C6 -119°; C4-C5-C6-C7 54°; C8-C9-C10-F11 -7° | 0.12 |
| 4 | C1-C2-C3-C4 0°; C3-C4-C5-C6 0°; C4-C5-C6-C7 -89°; C8-C9-C10-F11 -89° | 0.27 |
| 5 | C1-C2-C3-C4 0°; C3-C4-C5-C6 0°; C4-C5-C6-C7 -89°; C8-C9-C10-F11 -31° | 0.28 |

CC/C=C\Cc1ccc(C(F)(F)F)cc1:

| conformer | shape | relative energy (kcal/mol) |
| --- | --- | --- |
| 1 | C1-C2-C3-C4 -116°; C3-C4-C5-C6 120°; C4-C5-C6-C7 -47°; C8-C9-C10-F11 54° | 0.00 |
| 2 | C1-C2-C3-C4 -115°; C3-C4-C5-C6 -110°; C4-C5-C6-C7 -127°; C8-C9-C10-F11 -24° | 0.00 |
| 3 | C1-C2-C3-C4 -121°; C3-C4-C5-C6 115°; C4-C5-C6-C7 -67°; C8-C9-C10-F11 -95° | 0.03 |
| 4 | C1-C2-C3-C4 -116°; C3-C4-C5-C6 113°; C4-C5-C6-C7 -79°; C8-C9-C10-F11 173° | 0.09 |
| 5 | C1-C2-C3-C4 -109°; C3-C4-C5-C6 -114°; C4-C5-C6-C7 -98°; C8-C9-C10-F11 -88° | 0.28 |